**Enthalpies of isomers (calculated, gas phase, 298.15 K)**

**C6H10S2 (±1.5 kJ/mol)**

isomer: enthalpy above the lowest of these (kJ/mol)
C#CCCSSCC: 22.2
C=CCS/C=C\SC: 0.0

**C15H21ClFNO2S (±1.3 kJ/mol)**

C[C@@H]1C[C@@H](F)C[C@@H]([C@](C)(Cl)CS(=O)(=O)c2ccccc2)N1: 14.7
C[C@@H]1C[C@@H](F)C[C@@H]([C@@](C)(Cl)CS(=O)(=O)c2ccccc2)N1: 10.6
C[C@@H]1C[C@@H](F)C[C@H]([C@@](C)(Cl)CS(=O)(=O)c2ccccc2)N1: 1.7
C[C@@H]1C[C@@H](F)C[C@H]([C@](C)(Cl)CS(=O)(=O)c2ccccc2)N1: 0.0

**C10H19F2N5O6S (±1.4 kJ/mol)**

CNCO[C@@]1(S(N)(=O)=O)C[C@@](C(F)F)([N+](=O)[O-])[C@H](N)C[C@@H]1C(N)=O: 18.5
CNCO[C@@]1(S(N)(=O)=O)C[C@](C(F)F)([N+](=O)[O-])[C@H](N)C[C@@H]1C(N)=O: 16.6
CNCO[C@@]1(S(N)(=O)=O)C[C@@](C(F)F)([N+](=O)[O-])[C@@H](N)C[C@H]1C(N)=O: 0.0

**C10H12O2S2 (±1 kJ/mol)**

C=C(CO/C=C\[S@@](C)=O)c1cccs1: 8.1
C=C(CO/C=C/[S@@](C)=O)c1cccs1: 0.0

**C13H15NO (±1 kJ/mol)**

C=C(/C=C\c1ccc(C)cc1)NC(C)=O: 8.0
C=C(/C=C/c1ccc(C)cc1)NC(C)=O: 0.0

**C9H10O (±1.9 kJ/mol)**

C#CC/C=C/C=C/[C@@H]1CO1: 329.0
C#C/C=C\[C@@H](C=O)CC=C: 249.5
C#CC[C@@H](C=O)/C=C/C=C: 242.3
C=CCOc1ccccc1: 46.2
C=COCc1ccccc1: 41.1
O/C=C\Cc1ccccc1: 0.0

**C10H14O4 (±1 kJ/mol)**

CC(=O)O/C(O)=C\C(=O)CC1CCC1: 37.2
CC(=O)O/C(O)=C/C(=O)CC1CCC1: 0.0

**C11H26N4O3SSi (±4 kJ/mol)**

C[Si](C)(C)[C@@H]1NCC[C@@H]2NCN[C@H](S(C)(=O)=O)[C@]2(O)N1: 114.5
C[Si](C)(C)N1CCC[C@@H]1S(=O)(=O)NC1(O)NCCCN1: 0.0